**Calculated bond dissociation enthalpies (isolated molecules, 298.15 K, from a machine-learned potential, ±2 kJ/mol)**

CC(C)(C)CC(N)OC(F)(F)F

bond  radicals formed                   bond dissociation enthalpy (kJ/mol)
C-C   [CH3] + C[C](C)CC(N)OC(F)(F)F     356.4
C-C   C[C](C)C + [CH2]C(N)OC(F)(F)F     362.4
C-C   [CH2]C(C)(C)C + N[CH]OC(F)(F)F    375.8
C-N   CC(C)(C)C[CH]OC(F)(F)F + [NH2]    379.7
C-H   CC(C)(C)C[C](N)OC(F)(F)F + [H]    402.9
C-O   CC(C)(C)C[CH]N + [O]C(F)(F)F      410.9
C-H   CC(C)(C)[CH]C(N)OC(F)(F)F + [H]   416.9
C-H   [CH2]C(C)(C)CC(N)OC(F)(F)F + [H]  427.5
N-H   CC(C)(C)CC([NH])OC(F)(F)F + [H]   436.8
C-O   CC(C)(C)CC(N)[O] + F[C](F)F       440.9
C-F   CC(C)(C)CC(N)O[C](F)F + [F]       535.7

CCc1c(C(C)=O)c(N)cc(Cl)c1C(=O)Nc1cnccc1F

bond  radicals formed                                      bond dissociation enthalpy (kJ/mol)
C-C   [CH3] + [CH2]c1c(C(C)=O)c(N)cc(Cl)c1C(=O)Nc1cnccc1F  325.4
C-C   CCc1c([C]=O)c(N)cc(Cl)c1C(=O)Nc1cnccc1F + [CH3]      327.3
C-N   CCc1c([C]=O)c(Cl)cc(N)c1C(C)=O + [NH]c1cnccc1F       341.1
C-H   C[CH]c1c(C(C)=O)c(N)cc(Cl)c1C(=O)Nc1cnccc1F + [H]    372.7
C-Cl  CCc1c(C(=O)Nc2cnccc2F)[c]cc(N)c1C(C)=O + [Cl]        389.1
N-H   CCc1c(C(C)=O)c([NH])cc(Cl)c1C(=O)Nc1cnccc1F + [H]    390.1
C-C   [CH2]C + CC(=O)c1[c]c(C(=O)Nc2cnccc2F)c(Cl)cc1N      391.6
C-C   CCc1[c]c(N)cc(Cl)c1C(=O)Nc1cnccc1F + C[C]=O          396.7
C-H   [CH2]C(=O)c1c(N)cc(Cl)c(C(=O)Nc2cnccc2F)c1CC + [H]   402.6
N-H   CCc1c(C(C)=O)c(N)cc(Cl)c1C(=O)[N]c1cnccc1F + [H]     414.4
C-H   [CH2]Cc1c(C(C)=O)c(N)cc(Cl)c1C(=O)Nc1cnccc1F + [H]   422.2
C-C   CCc1[c]c(Cl)cc(N)c1C(C)=O + O=[C]Nc1cnccc1F          422.6
C-N   CCc1c(C(C)=O)[c]cc(Cl)c1C(=O)Nc1cnccc1F + [NH2]      433.7
C-H   CCc1c(C(C)=O)c(N)cc(Cl)c1C(=O)Nc1cn[c]cc1F + [H]     451.7
C-H   CCc1c(C(C)=O)c(N)cc(Cl)c1C(=O)Nc1[c]nccc1F + [H]     454.5
C-N   CCc1c(C(C)=O)c(N)cc(Cl)c1C([NH])=O + Fc1[c]cncc1     467.9
C-H   CCc1c(C(C)=O)c(N)[c]c(Cl)c1C(=O)Nc1cnccc1F + [H]     481.5
C-H   CCc1c(C(C)=O)c(N)cc(Cl)c1C(=O)Nc1cnc[c]c1F + [H]     482.5
C-F   CCc1c(C(C)=O)c(N)cc(Cl)c1C(=O)Nc1[c]ccnc1 + [F]      527.8

O=CCSSCOC(F)(F)F

bond  radicals formed             bond dissociation enthalpy (kJ/mol)
C-S   [CH2]C=O + FC(F)(F)OCS[S]   225.8
C-S   O=CCS[S] + [CH2]OC(F)(F)F   245.8
S-S   O=CC[S] + FC(F)(F)OC[S]     274.8
C-C   [CH]=O + [CH2]SSCOC(F)(F)F  323.3
C-H   O=C[CH]SSCOC(F)(F)F + [H]   362.7
C-H   O=[C]CSSCOC(F)(F)F + [H]    375.1
C-O   [CH2]SSCC=O + [O]C(F)(F)F   379.6
C-H   O=CCSS[CH]OC(F)(F)F + [H]   397.4
C-O   [O]CSSCC=O + F[C](F)F       420.6
C-F   O=CCSSCO[C](F)F + [F]       536.4

NCc1ccc(Cl)s1

bond  radicals formed           bond dissociation enthalpy (kJ/mol)
C-N   [NH2] + [CH2]c1ccc(Cl)s1  293.0
C-H   N[CH]c1ccc(Cl)s1 + [H]    330.7
C-Cl  NCc1cc[c]s1 + [Cl]        408.0
C-C   [CH2]N + Clc1cc[c]s1      420.3
N-H   [NH]Cc1ccc(Cl)s1 + [H]    422.1
C-H   NCc1[c]cc(Cl)s1 + [H]     480.5
C-H   NCc1c[c]c(Cl)s1 + [H]     488.9

CC(=O)Nc1cccc(OCCO)c1

bond  radicals formed                   bond dissociation enthalpy (kJ/mol)
C-O   CC(=O)Nc1cccc([O])c1 + [CH2]CO    287.1
C-N   C[C]=O + [NH]c1cccc(OCCO)c1       346.9
C-C   [CH2]Oc1cccc(NC(C)=O)c1 + [CH2]O  359.6
C-C   [CH3] + O=[C]Nc1cccc(OCCO)c1      367.7
C-H   CC(=O)Nc1cccc(OC[CH]O)c1 + [H]    394.3
C-O   [CH2]COc1cccc(NC(C)=O)c1 + [OH]   398.6
N-H   CC(=O)[N]c1cccc(OCCO)c1 + [H]     399.7
C-H   CC(=O)Nc1cccc(O[CH]CO)c1 + [H]    406.6
C-H   [CH2]C(=O)Nc1cccc(OCCO)c1 + [H]   409.8
C-O   CC(=O)Nc1c[c]ccc1 + [O]CCO        428.1
O-H   CC(=O)Nc1cccc(OCC[O])c1 + [H]     446.0
C-N   CC([NH])=O + OCCOc1c[c]ccc1       459.0
C-H   CC(=O)Nc1c[c]cc(OCCO)c1 + [H]     469.4
C-H   CC(=O)Nc1[c]ccc(OCCO)c1 + [H]     474.4
C-H   CC(=O)Nc1cc[c]c(OCCO)c1 + [H]     474.7
C-H   CC(=O)Nc1[c]c(OCCO)ccc1 + [H]     476.3

CC(C)(C)Oc1[nH]c(C=O)c2nnc(CN)nc12

bond  radicals formed                                bond dissociation enthalpy (kJ/mol)
C-O   C[C](C)C + NCc1nnc2c(C=O)[nH]c([O])c2n1        198.4
C-H   CC(C)(C)Oc1[nH]c(C=O)c2nnc([CH]N)nc12 + [H]    306.6
C-N   [CH2]c1nnc2c(C=O)[nH]c(OC(C)(C)C)c2n1 + [NH2]  306.6
N-H   CC(C)(C)OC1=c2nc(CN)nnc2=C(C=O)[N]1 + [H]      332.2
C-C   [CH3] + C[C](C)Oc1[nH]c(C=O)c2nnc(CN)nc12      368.9
C-H   CC(C)(C)Oc1[nH]c([C]=O)c2nnc(CN)nc12 + [H]     391.9
C-C   CC(C)(C)Oc1[nH]c(C=O)c2nn[c]nc12 + [CH2]N      405.1
N-H   CC(C)(C)Oc1[nH]c(C=O)c2nnc(C[NH])nc12 + [H]    421.9
C-H   [CH2]C(C)(C)Oc1[nH]c(C=O)c2nnc(CN)nc12 + [H]   428.6
C-C   CC(C)(C)Oc1[nH][c]c2nnc(CN)nc12 + [CH]=O       442.6
C-O   CC(C)(C)[O] + NCc1nnc2c(C=O)[nH][c]c2n1        453.7

COC(C[N+](=O)[O-])=NCCC(C)=O

bond  radicals formed                          bond dissociation enthalpy (kJ/mol)
C-N   [CH2]C(=NCCC(C)=O)OC + O=[N+][O-]        221.3
C-O   [CH3] + CC(=O)CCN=C([O])C[N+](=O)[O-]    308.0
C-C   [CH2]N=C(C[N+](=O)[O-])OC + [CH2]C(C)=O  317.0
C-N   COC(=[N])C[N+](=O)[O-] + [CH2]CC(C)=O    353.1
C-C   COC(C[N+](=O)[O-])=NCC[C]=O + [CH3]      360.0
C-C   [CH2]CN=C(C[N+](=O)[O-])OC + C[C]=O      364.7
C-H   COC(C[N+](=O)[O-])=N[CH]CC(C)=O + [H]    375.1
C-C   CO[C]=NCCC(C)=O + [CH2][N+](=O)[O-]      389.6
C-H   COC(C[N+](=O)[O-])=NC[CH]C(C)=O + [H]    394.3
C-H   [CH2]C(=O)CCN=C(C[N+](=O)[O-])OC + [H]   402.7
C-H   COC([CH][N+](=O)[O-])=NCCC(C)=O + [H]    409.1
C-O   C[O] + CC(=O)CCN=[C]C[N+](=O)[O-]        413.5
C-H   [CH2]OC(C[N+](=O)[O-])=NCCC(C)=O + [H]   414.4

C=CCC=NOC(C)=O

bond  radicals formed           bond dissociation enthalpy (kJ/mol)
N-O   C=CCC=[N] + CC([O])=O     210.8
C-O   C=CCC=N[O] + C[C]=O       305.9
C-H   C=C[CH]C=NOC(C)=O + [H]   325.5
C-C   [CH2]C=C + [CH]=NOC(C)=O  344.2
C-C   [CH]=C + [CH2]C=NOC(C)=O  362.7
C-C   C=CCC=NO[C]=O + [CH3]     384.8
C-H   [CH2]C(=O)ON=CCC=C + [H]  412.5
C-H   C=CC[C]=NOC(C)=O + [H]    435.5
C-H   C=[C]CC=NOC(C)=O + [H]    455.3
C-H   [CH]=CCC=NOC(C)=O + [H]   466.2